Deprotonation enthalpies, computed (gas phase, 298.15 K, ±0.02 eV)

**CC(=O)Oc1ccc(S)nn1**

{"ion_formed": "CC(=O)Oc1ccc([S-])nn1", "atom": "S", "deprotonation_enthalpy_ev": 14.294}
{"ion_formed": "[CH2-]C(=O)Oc1ccc(S)nn1", "atom": "C", "deprotonation_enthalpy_ev": 15.300}

**CC(=O)Oc1ccc([N+](=O)[O-])nn1**

{"ion_formed": "[CH2-]C(=O)Oc1ccc([N+](=O)[O-])nn1", "atom": "C", "deprotonation_enthalpy_ev": 14.864}

**CC(=O)c1ccc(Br)nn1**

{"ion_formed": "[CH2-]C(=O)c1ccc(Br)nn1", "atom": "C", "deprotonation_enthalpy_ev": 15.282}

**CC(=O)c1ccc(C(=O)O)nn1**

{"ion_formed": "CC(=O)c1ccc(C(=O)[O-])nn1", "atom": "O", "deprotonation_enthalpy_ev": 14.494}
{"ion_formed": "[CH2-]C(=O)c1ccc(C(=O)O)nn1", "atom": "C", "deprotonation_enthalpy_ev": 15.028}

**CC(=O)c1ccc(C(C)(C)C)nn1**

{"ion_formed": "[CH2-]C(=O)c1ccc(C(C)(C)C)nn1", "atom": "C", "deprotonation_enthalpy_ev": 15.557}

**CC(=O)c1ccc(C(C)=O)nn1**

{"ion_formed": "[CH2-]C(=O)c1ccc(C(C)=O)nn1", "atom": "C", "deprotonation_enthalpy_ev": 15.254}

**CC(=O)c1ccc(CN)nn1**

{"ion_formed": "[CH2-]C(=O)c1ccc(CN)nn1", "atom": "C", "deprotonation_enthalpy_ev": 15.488}

**CC(=O)c1ccc(CO)nn1**

{"ion_formed": "[CH2-]C(=O)c1ccc(CO)nn1", "atom": "C", "deprotonation_enthalpy_ev": 15.358}
{"ion_formed": "CC(=O)c1ccc(C[O-])nn1", "atom": "O", "deprotonation_enthalpy_ev": 15.572}